Computed positions (Å) and forces (kcal/mol/Å, ±0.2), distorted molecules. Atoms in the order of the SMILES, hydrogens last

N[C@@](O)(C[N+](=O)[O-])C1CCC1:

Energy above the relaxed shape: 8.0 kcal/mol

atom x y z Fx Fy Fz
N1 -0.776 0.265 -1.829 -0.5 -10.5 -6.9
C2 0.041 0.330 -0.649 38.5 24.9 -21.3
O3 1.387 -0.165 -0.811 -10.3 -6.8 1.7
C4 0.124 1.792 -0.209 -20.1 7.1 7.9
N5 0.577 2.758 -1.274 -21.1 -25.5 35.4
O6 1.363 2.331 -2.078 28.6 -6.3 -33.7
O7 0.139 3.873 -1.220 -5.7 24.6 -3.3
C8 -0.521 -0.475 0.444 -57.4 -20.2 38.0
C9 -0.526 -2.067 0.327 -7.1 46.9 12.9
C10 -0.294 -2.115 1.852 -13.0 21.2 21.2
C11 0.180 -0.610 1.823 26.0 1.0 -12.6
H12 -0.932 -0.714 -2.038 -2.5 1.2 -2.7
H13 -0.303 0.664 -2.640 -1.8 -1.8 8.5
H14 1.824 0.400 -1.443 3.3 6.8 -7.0
H15 -0.853 2.175 0.122 10.1 -4.8 -3.3
H16 0.847 1.874 0.586 5.6 3.4 6.1
H17 -1.574 -0.113 0.641 20.3 -10.7 -8.9
H18 -1.444 -2.451 -0.086 -2.0 -10.7 -1.1
H19 0.346 -2.343 -0.221 11.0 -11.4 -8.9
H20 -1.251 -2.187 2.452 24.6 -3.2 -17.7
H21 0.458 -2.806 2.226 -6.0 -3.4 0.0
H22 1.280 -0.532 1.607 -20.2 -6.3 11.8
H23 -0.074 0.095 2.650 -0.1 -15.6 -16.0

O=C(CBr)C1CC1:

Energy above the relaxed shape: 5.8 kcal/mol

atom x y z Fx Fy Fz
O1 1.117 -1.262 -0.786 -0.6 -2.5 0.3
C2 0.046 -0.857 -0.387 -6.1 6.9 -4.1
C3 -1.186 -1.724 -0.526 -17.1 13.8 -16.9
Br4 -2.643 -0.731 -1.734 34.8 -23.4 29.3
C5 -0.117 0.454 0.277 0.0 -0.6 0.8
C6 1.041 0.917 1.140 0.2 0.0 -0.4
C7 0.803 1.567 -0.173 0.5 -0.5 -0.2
H8 -0.934 -2.657 -1.016 -4.9 2.3 -5.6
H9 -1.658 -1.896 0.438 -6.1 3.8 -3.4
H10 -1.116 0.723 0.583 -0.3 -0.2 -0.2
H11 1.871 0.230 1.209 -0.1 0.1 0.0
H12 0.785 1.456 2.038 0.1 0.2 0.2
H13 1.473 1.311 -0.981 -0.1 0.1 0.3
H14 0.384 2.560 -0.192 -0.2 0.1 -0.1